# Bond dissociation enthalpies of COC(C)(CNC(C)=O)C1CCCC1, calculated (gas phase, 298.15 K, ±2 kJ/mol)

bond: radicals formed | bond dissociation enthalpy (kJ/mol)
- C-C: CO[C](C)C1CCCC1 + [CH2]NC(C)=O | 332.6
- C-C: CO[C](C)CNC(C)=O + [CH]1CCCC1 | 338.9
- C-O: methyl radical, [CH3] + CC(=O)NCC(C)([O])C1CCCC1 | 339.6
- C-C: CO[C](CNC(C)=O)C1CCCC1 + methyl radical, [CH3] | 355.1
- C-O: methoxy radical, C[O] + C[C](CNC(C)=O)C1CCCC1 | 358.6
- C-C: COC(C)(CN[C]=O)C1CCCC1 + methyl radical, [CH3] | 369.2
- C-H: COC(C)(CNC(C)=O)[C]1CCCC1 + hydrogen atom, [H] | 383.7
- C-H: COC(C)([CH]NC(C)=O)C1CCCC1 + hydrogen atom, [H] | 385.1
- C-H: COC(C)(CNC(C)=O)C1[CH]CCC1 + hydrogen atom, [H] | 396.2
- C-H: [CH2]OC(C)(CNC(C)=O)C1CCCC1 + hydrogen atom, [H] | 398.6
- C-N: [CH2]C(C)(OC)C1CCCC1 + CC([NH])=O | 404.7
- C-H: COC(C)(CNC(C)=O)C1C[CH]CC1 + hydrogen atom, [H] | 405.1
- C-N: COC(C)(C[NH])C1CCCC1 + acetyl radical, C[C]=O | 408.2
- C-H: [CH2]C(=O)NCC(C)(OC)C1CCCC1 + hydrogen atom, [H] | 410.4
- C-H: [CH2]C(CNC(C)=O)(OC)C1CCCC1 + hydrogen atom, [H] | 424.5
- N-H: COC(C)(C[N]C(C)=O)C1CCCC1 + hydrogen atom, [H] | 450.2